## Vibrations, computed (isolated molecules, harmonic)

### C[C@H]1CCS[C@@H]1[C@@H](C)c1ccnnc1P(C)C, C13H21N2PS

Vibrational wavenumbers, cm⁻¹: 20, 34, 46, 60, 70, 104, 149, 173, 189, 194, 199, 213, 217, 222, 236, 259, 273, 284, 311, 346, 391, 408, 421, 449, 480, 518, 544, 600, 629, 688, 700, 714, 729, 742, 792, 825, 835, 848, 857, 885, 892, 919, 927, 958, 968, 976, 993, 1014, 1040, 1054, 1057, 1079, 1101, 1108, 1137, 1143, 1158, 1175, 1193, 1218, 1242, 1266, 1291, 1308, 1309, 1321, 1324, 1327, 1352, 1369, 1381, 1393, 1413, 1418, 1450, 1460, 1471, 1473, 1486, 1487, 1499, 1502, 1504, 1506, 1519, 1581, 1610, 3022, 3030, 3030, 3032, 3036, 3040, 3042, 3045, 3061, 3088, 3108, 3113, 3119, 3121, 3124, 3125, 3126, 3128, 3139, 3190, 3210
Zero-point energy: 8.738 eV
Entropy at 298.15 K (vibrations below 60 cm^-1 counted as 60): 581.9 J/(mol K)
Rotational constants (GHz): 0.556, 0.296, 0.239

### C[C@H]1CCS[C@H]1Cl, C5H9ClS

Vibrational wavenumbers, cm⁻¹: 84, 183, 212, 242, 271, 307, 452, 513, 540, 684, 705, 774, 822, 892, 945, 963, 1018, 1060, 1096, 1137, 1173, 1213, 1229, 1266, 1301, 1320, 1354, 1388, 1418, 1488, 1502, 1505, 1507, 3018, 3045, 3054, 3071, 3105, 3118, 3133, 3134, 3135
Zero-point energy: 3.619 eV
Entropy at 298.15 K (vibrations below 60 cm^-1 counted as 60): 360.5 J/(mol K)
Rotational constants (GHz): 2.230, 1.753, 1.184

### C[C@H]1CCS[C@@H]1Cl, C5H9ClS

Vibrational wavenumbers, cm⁻¹: 93, 192, 218, 229, 251, 335, 414, 519, 621, 703, 717, 761, 824, 888, 941, 968, 1001, 1050, 1075, 1130, 1172, 1193, 1228, 1253, 1300, 1330, 1352, 1372, 1416, 1487, 1499, 1507, 1516, 3040, 3059, 3073, 3079, 3110, 3117, 3122, 3131, 3135
Zero-point energy: 3.622 eV
Entropy at 298.15 K (vibrations below 60 cm^-1 counted as 60): 359.2 J/(mol K)
Rotational constants (GHz): 2.335, 1.571, 1.269

### C[C@H]1CCS[C@H]2SCN[C@H]21, C7H13NS2

Vibrational wavenumbers, cm⁻¹: 101, 127, 196, 204, 219, 246, 282, 312, 325, 384, 499, 509, 580, 639, 677, 695, 753, 777, 811, 870, 901, 926, 938, 979, 1014, 1028, 1046, 1085, 1106, 1122, 1156, 1167, 1198, 1211, 1244, 1274, 1293, 1305, 1322, 1335, 1368, 1388, 1410, 1418, 1470, 1485, 1499, 1505, 1507, 1511, 3001, 3018, 3024, 3036, 3038, 3070, 3079, 3081, 3104, 3111, 3125, 3152, 3486
Zero-point energy: 5.377 eV
Entropy at 298.15 K (vibrations below 60 cm^-1 counted as 60): 403.1 J/(mol K)
Rotational constants (GHz): 1.424, 0.961, 0.656

### C[C@H]1CCS[C@@H]2SCN[C@H]21, C7H13NS2

Vibrational wavenumbers, cm⁻¹: 95, 114, 187, 217, 246, 252, 298, 324, 354, 388, 437, 516, 534, 607, 680, 689, 760, 816, 834, 870, 892, 926, 945, 976, 987, 1020, 1067, 1092, 1108, 1136, 1148, 1189, 1208, 1220, 1241, 1270, 1285, 1320, 1339, 1359, 1376, 1382, 1396, 1426, 1470, 1479, 1486, 1506, 1510, 1517, 3026, 3027, 3038, 3046, 3049, 3055, 3078, 3084, 3108, 3110, 3117, 3152, 3504
Zero-point energy: 5.386 eV
Entropy at 298.15 K (vibrations below 60 cm^-1 counted as 60): 403.2 J/(mol K)
Rotational constants (GHz): 1.431, 0.943, 0.641

### C[C@H]1CCSC[C@H](SCS(N)(=O)=O)C1, C8H17NO2S3

Vibrational wavenumbers, cm⁻¹: 27, 47, 53, 91, 97, 141, 168, 191, 218, 239, 249, 268, 280, 314, 329, 355, 360, 372, 418, 442, 491, 496, 524, 567, 606, 669, 684, 734, 763, 787, 789, 844, 858, 900, 913, 919, 930, 944, 1005, 1061, 1078, 1088, 1096, 1138, 1146, 1151, 1179, 1186, 1214, 1239, 1246, 1258, 1274, 1307, 1324, 1340, 1344, 1379, 1396, 1402, 1410, 1418, 1424, 1459, 1468, 1476, 1489, 1506, 1507, 1586, 3008, 3013, 3024, 3030, 3031, 3036, 3061, 3069, 3072, 3095, 3098, 3099, 3111, 3112, 3149, 3544, 3661
Zero-point energy: 6.998 eV
Entropy at 298.15 K (vibrations below 60 cm^-1 counted as 60): 529.3 J/(mol K)
Rotational constants (GHz): 0.959, 0.247, 0.219